# Bond dissociation enthalpies, computed (gas phase, 298.15 K, some bonds left out, ±2 kJ/mol)

## CN(C)CC(C)(C)N1CC2NCNC(NN)CC2C(NO)(NO)C1

bond: radicals formed | bond dissociation enthalpy (kJ/mol)
C-H: [CH2]C(C)(CN(C)C)N1CC2NCNC(NN)CC2C(NO)(NO)C1 + hydrogen atom, [H] | 419
C-H: CN(C)CC(C)(C)N1CC2NCNC(NN)[CH]C2C(NO)(NO)C1 + hydrogen atom, [H] | 406
C-H: CN(C)CC(C)(C)N1CC2NCNC(NN)C[C]2C(NO)(NO)C1 + hydrogen atom, [H] | 398
C-H: CN(C)CC(C)(C)N1[CH]C2NCNC(NN)CC2C(NO)(NO)C1 + hydrogen atom, [H] | 391
N-H: CN(C)CC(C)(C)N1CC2[N]CNC(NN)CC2C(NO)(NO)C1 + hydrogen atom, [H] | 391
C-H: CN(C)CC(C)(C)N1C[C]2NCNC(NN)CC2C(NO)(NO)C1 + hydrogen atom, [H] | 389
N-H: CN(C)CC(C)(C)N1CC2NC[N]C(NN)CC2C(NO)(NO)C1 + hydrogen atom, [H] | 387
C-H: CN(C)CC(C)(C)N1CC2NCN[C](NN)CC2C(NO)(NO)C1 + hydrogen atom, [H] | 382
C-H: CN(C)CC(C)(C)N1[CH]C(NO)(NO)C2CC(NN)NCNC2C1 + hydrogen atom, [H] | 382
C-H: CN(C)CC(C)(C)N1CC2N[CH]NC(NN)CC2C(NO)(NO)C1 + hydrogen atom, [H] | 378
C-H: [CH2]N(C)CC(C)(C)N1CC2NCNC(NN)CC2C(NO)(NO)C1 + hydrogen atom, [H] | 378
C-H: CN(C)[CH]C(C)(C)N1CC2NCNC(NN)CC2C(NO)(NO)C1 + hydrogen atom, [H] | 369
N-H: CN(C)CC(C)(C)N1CC2NCNC(NN)CC2C([N]O)(NO)C1 + hydrogen atom, [H] | 346
N-H: CN(C)CC(C)(C)N1CC2NCNC(N[NH])CC2C(NO)(NO)C1 + hydrogen atom, [H] | 344
N-H: CN(C)CC(C)(C)N1CC2NCNC([N]N)CC2C(NO)(NO)C1 + hydrogen atom, [H] | 334
C-C: C[C](CN(C)C)N1CC2NCNC(NN)CC2C(NO)(NO)C1 + methyl radical, [CH3] | 318
C-N: methyl radical, [CH3] + C[N]CC(C)(C)N1CC2NCNC(NN)CC2C(NO)(NO)C1 | 316
C-N: C[N]C + [CH2]C(C)(C)N1CC2NCNC(NN)CC2C(NO)(NO)C1 | 313
O-H: CN(C)CC(C)(C)N1CC2NCNC(NN)CC2C(N[O])(NO)C1 + hydrogen atom, [H] | 312
C-N: C[C](C)CN(C)C + NNC1CC2C(C[N]CC2(NO)NO)NCN1 | 304
C-C: [CH2]N(C)C + C[C](C)N1CC2NCNC(NN)CC2C(NO)(NO)C1 | 295
C-N: CN(C)CC(C)(C)N1C[C](NO)C2CC(NN)NCNC2C1 + [NH]O | 286
N-N: CN(C)CC(C)(C)N1CC2NCNC([NH])CC2C(NO)(NO)C1 + amino radical, [NH2] | 270
C-N: CN(C)CC(C)(C)N1CC2NCN[CH]CC2C(NO)(NO)C1 + [NH]N | 265
N-O: CN(C)CC(C)(C)N1CC2NCNC(NN)CC2C([NH])(NO)C1 + hydroxyl radical, [OH] | 263

## CNCCc1ccccc1

C-H: CNCCc1cc[c]cc1 + hydrogen atom, [H] | 472
C-H: CNCCc1c[c]ccc1 + hydrogen atom, [H] | 471
C-H: CNCCc1[c]cccc1 + hydrogen atom, [H] | 471
C-C: [CH2]CNC + phenyl radical, [c]1ccccc1 | 434
N-H: C[N]CCc1ccccc1 + hydrogen atom, [H] | 396
C-H: [CH2]NCCc1ccccc1 + hydrogen atom, [H] | 385
C-H: CN[CH]Cc1ccccc1 + hydrogen atom, [H] | 383
C-H: CNC[CH]c1ccccc1 + hydrogen atom, [H] | 377
C-N: C[NH] + [CH2]Cc1ccccc1 | 351
C-N: methyl radical, [CH3] + [NH]CCc1ccccc1 | 344
C-C: [CH2]NC + benzyl radical, [CH2]c1ccccc1 | 296

## NC(=O)C1CCCC1Cc1ccccc1

C-H: NC(=O)C1CCCC1Cc1cc[c]cc1 + hydrogen atom, [H] | 473
C-H: NC(=O)C1CCCC1Cc1[c]cccc1 + hydrogen atom, [H] | 471
C-H: NC(=O)C1CCCC1Cc1c[c]ccc1 + hydrogen atom, [H] | 471
N-H: [NH]C(=O)C1CCCC1Cc1ccccc1 + hydrogen atom, [H] | 471
C-C: [CH2]C1CCCC1C(N)=O + phenyl radical, [c]1ccccc1 | 438
C-N: amino radical, [NH2] + O=[C]C1CCCC1Cc1ccccc1 | 421
C-H: NC(=O)C1[CH]CCC1Cc1ccccc1 + hydrogen atom, [H] | 414
C-H: NC(=O)C1C[CH]CC1Cc1ccccc1 + hydrogen atom, [H] | 412
C-H: NC(=O)C1CC[CH]C1Cc1ccccc1 + hydrogen atom, [H] | 408
C-H: NC(=O)C1CCC[C]1Cc1ccccc1 + hydrogen atom, [H] | 403
C-H: NC(=O)[C]1CCCC1Cc1ccccc1 + hydrogen atom, [H] | 382
C-H: NC(=O)C1CCCC1[CH]c1ccccc1 + hydrogen atom, [H] | 371
C-C: N[C]=O + [CH]1CCCC1Cc1ccccc1 | 366
C-C: NC(=O)C1[CH]CCC1 + benzyl radical, [CH2]c1ccccc1 | 324

## O=C(Br)CS

S-H: O=C(Br)C[S] + hydrogen atom, [H] | 368
C-H: O=C(Br)[CH]S + hydrogen atom, [H] | 345
C-Br: O=[C]CS + bromine atom, [Br] | 286
C-S: [CH2]C(=O)Br + sulfanyl radical, [SH] | 285

## COC(=O)CCC(=O)c1ccc(OC)cc1

C-H: COC(=O)CCC(=O)c1c[c]c(OC)cc1 + hydrogen atom, [H] | 472
C-H: COC(=O)CCC(=O)c1[c]cc(OC)cc1 + hydrogen atom, [H] | 467
C-O: COC(=O)CCC(=O)c1cc[c]cc1 + methoxy radical, C[O] | 431
C-C: COC(=O)CC[C]=O + COc1cc[c]cc1 | 424
C-O: methoxy radical, C[O] + COc1ccc(C(=O)CC[C]=O)cc1 | 423
C-H: [CH2]OC(=O)CCC(=O)c1ccc(OC)cc1 + hydrogen atom, [H] | 416
C-H: [CH2]Oc1ccc(C(=O)CCC(=O)OC)cc1 + hydrogen atom, [H] | 410
C-H: COC(=O)[CH]CC(=O)c1ccc(OC)cc1 + hydrogen atom, [H] | 399
C-C: CO[C]=O + [CH2]CC(=O)c1ccc(OC)cc1 | 398
C-H: COC(=O)C[CH]C(=O)c1ccc(OC)cc1 + hydrogen atom, [H] | 391
C-O: methyl radical, [CH3] + COc1ccc(C(=O)CCC([O])=O)cc1 | 369
C-C: [CH2]CC(=O)OC + COc1ccc([C]=O)cc1 | 357
C-C: [CH2]C(=O)OC + [CH2]C(=O)c1ccc(OC)cc1 | 344
C-O: COC(=O)CCC(=O)c1ccc([O])cc1 + methyl radical, [CH3] | 277

## C[N+](C)([O-])CCO

O-H: C[N+](C)([O-])CC[O] + hydrogen atom, [H] | 454
C-H: [CH2][N+](C)([O-])CCO + hydrogen atom, [H] | 430
C-H: C[N+](C)([O-])[CH]CO + hydrogen atom, [H] | 426
C-O: [CH2]C[N+](C)(C)[O-] + hydroxyl radical, [OH] | 416
C-C: [CH2][N+](C)(C)[O-] + [CH2]O | 390
C-H: C[N+](C)([O-])C[CH]O + hydrogen atom, [H] | 373

## C=CC1CCCCN1

C-H: [CH]=CC1CCCCN1 + hydrogen atom, [H] | 465
C-H: C=[C]C1CCCCN1 + hydrogen atom, [H] | 457
C-H: C=CC1[CH]CCCN1 + hydrogen atom, [H] | 422
C-H: C=CC1CC[CH]CN1 + hydrogen atom, [H] | 421
C-H: C=CC1C[CH]CCN1 + hydrogen atom, [H] | 414
N-H: C=CC1CCCC[N]1 + hydrogen atom, [H] | 401
C-C: vinyl radical, [CH]=C + [CH]1CCCCN1 | 393
C-H: C=CC1CCC[CH]N1 + hydrogen atom, [H] | 385
C-H: C=C[C]1CCCCN1 + hydrogen atom, [H] | 326

## O=C(O)COC(=O)C(O)Cl

O-H: [O]C(=O)COC(=O)C(O)Cl + hydrogen atom, [H] | 470
O-H: [O]C(Cl)C(=O)OCC(=O)O + hydrogen atom, [H] | 469
C-O: O=[C]COC(=O)C(O)Cl + hydroxyl radical, [OH] | 458
C-O: [O]CC(=O)O + O=[C]C(O)Cl | 430
C-H: O=C(O)[CH]OC(=O)C(O)Cl + hydrogen atom, [H] | 395
C-O: O=C(O)COC(=O)[CH]Cl + hydroxyl radical, [OH] | 379
C-C: O=[C]O + [CH2]OC(=O)C(O)Cl | 376
C-H: O=C(O)COC(=O)[C](O)Cl + hydrogen atom, [H] | 376
C-C: O=[C]OCC(=O)O + O[CH]Cl | 372
C-Cl: O=C(O)COC(=O)[CH]O + chlorine atom, [Cl] | 289